Computed reaction enthalpies from bond strengths (isolated molecules, 298.15 K, bond dissociation enthalpies in kcal/mol, ±0.5 kcal/mol):

CN=C(CB(O)O)OC + hydrogen peroxide (OO) → methyl hydroperoxide (COO) + CN=C(O)CB(O)O: ΔH -5.4 kcal/mol
  broken: O-C in CN=C(CB(O)O)OC 94.0, O-O in hydrogen peroxide (OO) 50.1
  formed: O-O in methyl hydroperoxide (COO) 44.1, C-O in CN=C(O)CB(O)O 105.4

CN=C(CBr)OC + chloromethane (CCl) → CCN=C(CBr)OC + hydrogen chloride (Cl): ΔH -9.4 kcal/mol
  broken: C-H in CN=C(CBr)OC 88.2, C-Cl in chloromethane (CCl) 83.6
  formed: C-C in CCN=C(CBr)OC 78.2, H-Cl in hydrogen chloride (Cl) 103.0